# Effects of one substituent (calculated, isolated molecules, 298.15 K, from a machine-learned potential, ±2 kJ/mol)

## Bond dissociation enthalpy

substituent	molecule	product	bond dissociation enthalpy (kJ/mol)
methyl	Cc1cccc(S(=O)(=O)NCC(C)(C)C)c1	Cc1cccc(S(=O)(=O)N[CH]C(C)(C)C)c1 + [H]	397.0
methylthio	CSc1cccc(S(=O)(=O)NCC(C)(C)C)c1	CSc1cccc(S(=O)(=O)N[CH]C(C)(C)C)c1 + [H]	398.9
carboxy	CC(C)(C)CNS(=O)(=O)c1cccc(C(=O)O)c1	CC(C)(C)[CH]NS(=O)(=O)c1cccc(C(=O)O)c1 + [H]	399.6
cyclopropyl	CC(C)(C)CNS(=O)(=O)c1cccc(C2CC2)c1	CC(C)(C)[CH]NS(=O)(=O)c1cccc(C2CC2)c1 + [H]	399.7
carbamoyl	CC(C)(C)CNS(=O)(=O)c1cccc(C(N)=O)c1	CC(C)(C)[CH]NS(=O)(=O)c1cccc(C(N)=O)c1 + [H]	399.9

## Proton affinity

substituent	molecule	product	proton affinity (kJ/mol)
formyl	O=Cc1csc(C=O)n1	O=Cc1csc(C=O)[nH+]1	854.6
carbamoyl	NC(=O)c1nc(C=O)cs1	NC(=O)c1[nH+]c(C=O)cs1	866.5
methoxycarbonyl	COC(=O)c1nc(C=O)cs1	COC(=O)c1[nH+]c(C=O)cs1	889.3
methoxy	COc1nc(C=O)cs1	COc1[nH+]c(C=O)cs1	901.1
dimethylamino	CN(C)c1nc(C=O)cs1	CN(C)c1[nH+]c(C=O)cs1	948.4

substituent	molecule	product	proton affinity (kJ/mol)
methoxycarbonyl	COC(=O)C1CN1	COC(=O)C1C[NH2+]1	901.8
chloromethyl	ClCC1CN1	ClCC1C[NH2+]1	909.4
isopropyl	CC(C)C1CN1	CC(C)C1C[NH2+]1	931.8
tert-butyl	CC(C)(C)C1CN1	CC(C)(C)C1C[NH2+]1	935.8
2-oxopropyl	CC(=O)CC1CN1	CC(=O)CC1C[NH2+]1	951.3